**Isomers (computed, isolated molecules, 298.15 K, from a machine-learned potential, ±1.2 kJ/mol)**

C13H19NO3S2:

isomer: ΔH relative to the lowest isomer listed (kJ/mol)
CC(=O)NC#C[C@H]1C[C@H]2SCOC[C@@H]2[C@@H](CCO)S1: 0.0
CC(=O)NC#C[C@H]1C[C@H]2SCOC[C@H]2[C@@H](CCO)S1: 4.0
CC(=O)NC#C[C@H]1C[C@H]2SCOC[C@@H]2[C@H](CCO)S1: 5.8
CC(=O)NC#C[C@H]1C[C@@H]2SCOC[C@H]2[C@H](CCO)S1: 14.7

C7H13NO2S:

CC(C)/N=C/C=C/S(C)(=O)=O: 0.0
CC(C)/N=C/C=C\S(C)(=O)=O: 8.6
CC(C)/N=C\C=C\S(C)(=O)=O: 15.9
CC(C)/N=C\C=C/S(C)(=O)=O: 32.1

C14H14N8O2:

O=C(Nc1ccncc1)[C@]1(/C=N/O)CCCN1C#Cn1ncnn1: 0.0
O=C(Nc1ccncc1)[C@]1(/C=N\O)CCCN1C#Cn1ncnn1: 0.7